Conformers of O=C(Nc1cncs1)c1ccccc1S (calculated, gas phase, atoms numbered as in the SMILES, hydrogens last, ±0.1 kcal/mol):

conformer: shape | relative energy (kcal/mol)
1: O1-C2-N3-C4 2°; C2-N3-C4-C5 -179°; O1-C2-C9-C10 -140°; C13-C14-S15-H23 162° | 0.00
2: O1-C2-N3-C4 3°; C2-N3-C4-C5 179°; O1-C2-C9-C10 32°; C13-C14-S15-H23 14° | 1.22
3: O1-C2-N3-C4 -2°; C2-N3-C4-C5 -2°; O1-C2-C9-C10 138°; C13-C14-S15-H23 -162° | 1.83
4: O1-C2-N3-C4 -3°; C2-N3-C4-C5 2°; O1-C2-C9-C10 -31°; C13-C14-S15-H23 135° | 2.84